Relaxed molecules, calculated positions (bohr). Atoms in the order of the SMILES, hydrogens last

## S/C=C/C=C\C=C/CCl

Bonds of each atom but hydrogen, with their lengths:
S1: C2 3.293, H10 2.528
C2: S1 3.293, C3 2.540, H11 2.046
C3: C2 2.540, C4 2.733, H12 2.044
C4: C3 2.733, C5 2.555, H13 2.048
C5: C4 2.555, C6 2.736, H14 2.043
C6: C5 2.736, C7 2.541, H15 2.045
C7: C6 2.541, C8 2.808, H16 2.046
C8: C7 2.808, Cl9 3.399, H17 2.047, H18 2.054
Cl9: C8 3.399

S1: at (-2.638, -8.654, -0.569)
C2: at (-1.142, -6.194, 1.030)
C3: at (-0.889, -3.788, 0.257)
C4: at (0.396, -1.917, 1.779)
C5: at (0.763, 0.541, 1.184)
C6: at (-0.099, 1.754, -1.112)
C7: at (0.316, 4.170, -1.782)
C8: at (1.785, 6.053, -0.306)
Cl9: at (-0.240, 8.565, 0.764)
H10: at (-3.336, -7.309, -2.593)
H11: at (-0.372, -6.787, 2.831)
H12: at (-1.669, -3.236, -1.550)
H13: at (1.128, -2.580, 3.573)
H14: at (1.764, 1.686, 2.548)
H15: at (-1.186, 0.615, -2.417)
H16: at (-0.475, 4.853, -3.541)
H17: at (2.668, 5.264, 1.364)
H18: at (3.220, 6.958, -1.464)

## CCc1ccnc(S(C)(=O)=O)n1

Bonds of each atom but hydrogen, with their lengths:
C1: C2 2.885, H13 2.056, H14 2.058, H15 2.056
C2: C1 2.885, C3 2.830, H16 2.060, H17 2.061
C3: C2 2.830, C4 2.637, N12 2.526
C4: C3 2.637, C5 2.614, H18 2.040
C5: C4 2.614, N6 2.530, H19 2.044
N6: C5 2.530, C7 2.504
C7: N6 2.504, S8 3.399, N12 2.499
S8: C7 3.399, C9 3.329, O10 2.705, O11 2.702
C9: S8 3.329, H20 2.048, H21 2.050, H22 2.058
O10: S8 2.705
O11: S8 2.702
N12: C3 2.526, C7 2.499

C1: at (-4.018, -4.349, 1.879)
C2: at (-2.361, -4.488, -0.478)
C3: at (-1.261, -1.959, -1.111)
C4: at (-1.878, -0.633, -3.305)
C5: at (-0.764, 1.703, -3.673)
N6: at (0.850, 2.707, -2.003)
C7: at (1.287, 1.275, 0.004)
S8: at (3.396, 2.495, 2.374)
C9: at (4.547, 5.312, 1.023)
O10: at (1.884, 3.127, 4.526)
O11: at (5.450, 0.755, 2.608)
N12: at (0.354, -0.975, 0.564)
H13: at (-2.926, -3.632, 3.467)
H14: at (-5.623, -3.096, 1.579)
H15: at (-4.736, -6.214, 2.363)
H16: at (-0.797, -5.787, -0.147)
H17: at (-3.439, -5.193, -2.087)
H18: at (-3.178, -1.407, -4.674)
H19: at (-1.161, 2.821, -5.338)
H20: at (2.992, 6.600, 0.678)
H21: at (5.556, 4.876, -0.707)
H22: at (5.828, 6.062, 2.448)

## C=C[C@@H](OC(=O)Cc1ccc(N)cc1)C(F)(F)F

Bonds of each atom but hydrogen, with their lengths:
C1: C2 2.513, H19 2.040, H20 2.044
C2: C1 2.513, C3 2.833, H21 2.044
C3: C2 2.833, O4 2.678, C15 2.872, H22 2.061
O4: C3 2.678, C5 2.567
C5: O4 2.567, O6 2.268, C7 2.845
O6: C5 2.268
C7: C5 2.845, C8 2.852, H23 2.054, H24 2.055
C8: C7 2.852, C9 2.632, C14 2.634
C9: C8 2.632, C10 2.623, H25 2.044
C10: C9 2.623, C11 2.639, H26 2.046
C11: C10 2.639, N12 2.636, C13 2.637
N12: C11 2.636, H27 1.901, H28 1.900
C13: C11 2.637, C14 2.622, H29 2.046
C14: C8 2.634, C13 2.622, H30 2.046
C15: C3 2.872, F16 2.529, F17 2.513, F18 2.520
F16: C15 2.529
F17: C15 2.513
F18: C15 2.520

C1: at (-3.326, 2.284, 0.639)
C2: at (-4.103, 1.584, 2.924)
C3: at (-2.640, -0.139, 4.632)
O4: at (-0.346, -0.963, 3.523)
C5: at (-0.446, -3.207, 2.281)
O6: at (-2.286, -4.531, 2.223)
C7: at (2.016, -3.689, 0.939)
C8: at (2.176, -2.009, -1.360)
C9: at (3.502, 0.264, -1.294)
C10: at (3.543, 1.867, -3.370)
C11: at (2.244, 1.231, -5.577)
N12: at (2.381, 2.778, -7.707)
C13: at (0.913, -1.044, -5.650)
C14: at (0.880, -2.635, -3.566)
C15: at (-1.886, 1.166, 7.077)
F16: at (-3.947, 2.037, 8.256)
F17: at (-0.339, 3.108, 6.692)
F18: at (-0.730, -0.435, 8.643)
H19: at (-4.489, 3.504, -0.511)
H20: at (-1.542, 1.657, -0.137)
H21: at (-5.895, 2.228, 3.667)
H22: at (-3.788, -1.770, 5.152)
H23: at (2.057, -5.675, 0.415)
H24: at (3.568, -3.286, 2.225)
H25: at (4.497, 0.802, 0.408)
H26: at (4.595, 3.620, -3.285)
H27: at (0.918, 2.598, -8.908)
H28: at (2.757, 4.603, -7.335)
H29: at (-0.095, -1.571, -7.351)
H30: at (-0.183, -4.381, -3.650)